## Interaction energies of CSCCCBr and C#N, S···H, calculated (isolated molecules, molecules kept rigid in the shapes that they have in contact, zero with the same shapes far apart, ±0.4 kJ/mol)

| distance (Å) | interaction energy (kJ/mol) |
| --- | --- |
| 2.10 | -8.3 |
| 2.30 | -16.9 |
| 2.50 | -18.9 |
| 2.70 | -17.8 |
| 2.90 | -15.6 |
| 3.20 | -11.8 |
| 3.50 | -8.7 |
| 4.00 | -5.1 |
| 4.50 | -3.0 |
| 5.50 | -1.0 |
| 6.50 | -0.3 |
| 8.50 | 0.0 |